## Calculated electron affinities of radicals (isolated molecules, 298.15 K, from a machine-learned potential, ±2 kJ/mol)

{"radical": "[CH2]S(=O)(=O)c1ccc(Br)nn1", "anion": "[CH2-]S(=O)(=O)c1ccc(Br)nn1", "electron_affinity_kj_per_mol": 273.4}